# Car of single atoms of Ca and F, Ca10F16, computed

Start (Å):
F -8.36 0.14 0.11
F -5.82 -0.04 0.00
F -3.44 -0.02 -0.02
F -1.03 0.09 0.03
F 1.43 0.02 0.09
Ca 3.97 0.03 -0.11
F 6.38 0.04 0.01
Ca 8.34 0.42 -0.03
F 8.43 2.96 -0.03
Ca 6.17 3.35 0.06
Ca 3.97 3.63 -0.03
F 3.01 5.85 -0.05
Ca 1.02 6.63 -0.03
Ca -1.49 6.57 0.10
F -3.57 6.15 0.04
Ca -4.68 3.96 -0.01
Ca -6.71 3.34 0.12
F -8.38 2.42 0.05
F -2.58 -2.32 -0.06
F -7.25 -2.44 -0.03
F -6.17 -4.54 0.03
F -3.89 -4.63 0.01
F 7.35 -2.51 -0.01
Ca 2.63 -2.49 0.01
Ca 3.74 -4.35 0.09
F 6.26 -4.58 0.01

Relaxed: Ca10F16
Energy released: 1807 kcal/mol, ±2%


# Pair of linked rings of single atoms of N, N24

Start (Å):
N (2.81, 0.01, -0.11); N (2.23, 1.30, 0.04); N (1.40, 2.26, 0.01); N (-0.03, 2.59, 0.03); N (-1.40, 2.30, -0.04); N (-2.31, 1.39, -0.08); N (-2.59, -0.08, 0.02); N (-2.37, -1.27, -0.04); N (-1.22, -2.35, -0.08); N (0.16, -2.67, 0.02); N (1.42, -2.24, -0.06); N (2.23, -1.33, -0.03); N (5.57, 0.02, -0.00); N (5.14, -0.00, 1.39); N (4.17, -0.07, 2.24); N (2.77, -0.02, 2.73); N (1.42, -0.04, 2.45); N (0.43, 0.07, 1.43); N (0.19, 0.02, 0.00); N (0.48, 0.00, -1.35); N (1.43, 0.03, -2.45); N (2.84, -0.05, -2.62); N (4.19, 0.02, -2.23); N (5.01, 0.04, -1.33)

Relaxed: N6, 2 N3 and 6 N2
Energy released: 45.2 eV, ±2%

Relaxed positions (Å):
N (3.79, 1.52, -0.76); N (2.85, 1.38, -0.15); N (1.89, 1.30, 0.65); N (-1.67, 3.25, -0.07); N (-2.84, 3.08, -0.05); N (-4.00, 2.90, -0.03); N (-4.44, -0.42, 0.84); N (-3.89, -1.20, 0.30); N (-0.60, -3.57, 0.43); N (-0.60, -2.48, 0.30); N (2.79, -2.78, -0.70); N (2.97, -1.79, -0.26); N (5.97, -0.84, -1.26); N (5.62, -0.78, 2.33); N (4.98, 0.00, 1.90); N (2.14, -0.96, 3.68); N (1.45, -1.03, 2.83); N (-1.15, 0.55, 1.30); N (-0.17, 0.62, 0.72); N (0.81, 0.62, -0.04); N (2.34, 0.11, -3.71); N (3.27, -0.38, -3.40); N (6.31, 0.84, -2.87); N (6.14, 0.00, -2.06)

Heated to 2200 K, 1.5 ps at each temperature: 2 N3 and 9 N2


# Snake of single atoms of Mg and O, Mg6O6

Start (Å):
O (0.04, -0.09, -0.01); Mg (1.14, 1.58, -0.03); O (2.61, 2.55, 0.02); Mg (4.11, 1.46, -0.10); O (5.02, -0.28, 0.05); Mg (6.19, -2.07, -0.11); O (7.75, -2.66, 0.14); Mg (9.11, -1.11, -0.05); O (10.26, 0.42, 0.01); Mg (11.36, 2.18, 0.04); O (12.94, 2.31, 0.05); Mg (14.23, 0.86, -0.04)

Relaxed: Mg6O6
Energy released: 112 kcal/mol, ±2%

Relaxed positions (Å):
O (-2.80, 0.62, 0.04); Mg (-0.94, 0.44, 0.01); O (0.82, 0.27, -0.01); Mg (2.61, 0.15, -0.02); O (4.39, 0.06, -0.02); Mg (6.18, 0.08, -0.03); O (7.97, 0.12, -0.03); Mg (9.75, 0.27, 0.00); O (11.53, 0.45, 0.03); Mg (13.31, 0.64, 0.01); O (15.09, 0.86, -0.01); Mg (16.84, 1.18, -0.02)


# Star of single atoms of S and Zn, Zn10S11

Start (Å):
S 0.11 7.98 -0.03
Zn -0.72 5.90 0.04
S -1.41 3.54 -0.04
Zn -2.14 1.45 0.03
S -2.91 -0.72 0.05
Zn -3.63 -3.04 0.04
S -4.31 -5.16 0.03
Zn -2.02 -4.61 0.03
S -0.15 -3.19 -0.04
Zn 1.65 -1.83 0.05
S 3.52 -0.51 -0.07
Zn 5.36 0.91 -0.01
S 7.31 2.19 0.02
Zn 3.51 2.48 0.07
S 1.16 2.47 0.01
Zn -3.50 2.43 -0.05
S -5.74 2.51 0.03
Zn -5.45 0.80 0.03
S 2.18 -4.56 0.11
Zn 3.93 -5.96 -0.10
S 3.62 -2.87 0.03

Relaxed: Zn9S11 and Zn
Energy released: 21.4 eV, ±2%

Relaxed positions (Å):
S -2.58 7.37 3.24
Zn -1.80 6.74 1.36
S -1.03 6.17 -0.58
Zn 0.20 4.19 0.27
S -0.37 0.30 0.82
Zn -0.99 -1.60 -0.32
S -2.77 -2.87 -0.34
Zn -1.61 -4.59 -0.76
S -0.34 -6.33 -1.03
Zn 1.98 -3.60 -0.79
S 1.01 -1.85 -1.56
Zn 1.69 -0.09 -0.20
S 3.64 0.85 0.04
Zn 2.79 2.60 0.88
S 1.91 4.44 1.58
Zn -2.27 4.42 -1.06
S -3.16 2.53 -1.40
Zn -1.36 1.91 -0.28
S 0.79 -5.84 0.65
Zn 1.91 -9.05 -0.28
S 2.72 -5.48 -0.05


# Stick-man of single atoms of O and P, P10O8

Start (Å):
P (1.00, 1.60, 0.06); P (-0.86, 1.64, 0.07); P (-1.80, -0.05, -0.04); P (-0.95, -1.55, -0.07); O (0.97, -1.60, -0.02); O (-0.14, -3.76, 0.08); P (0.03, -5.51, 0.01); P (-0.02, -7.35, -0.01); O (-4.31, -2.92, -0.01); O (-2.67, -3.22, 0.02); P (3.17, -1.03, -0.04); P (4.29, -0.06, 0.06); O (-3.10, -12.49, 0.05); O (-2.28, -10.91, -0.00); P (-1.32, -9.67, -0.01); O (1.33, -9.52, 0.10); O (2.23, -10.96, -0.07); P (3.09, -12.42, 0.05)

Relaxed: P4O, P2O, 2 PO2, O2 and P2
Energy released: 702 kcal/mol, ±2%


# Tree of single atoms of O, O12

Start (Å):
O -0.04 -0.03 -0.04
O 0.03 1.35 0.06
O -0.01 2.86 0.01
O -0.03 4.33 -0.06
O -0.09 5.58 -0.04
O -0.05 7.03 0.04
O -2.98 3.09 0.01
O -1.46 2.47 0.04
O 1.50 2.55 -0.15
O 2.96 3.12 -0.09
O -1.89 5.66 -0.04
O 2.01 5.42 0.06

Relaxed: O3, 4 O2 and O
Energy released: 2199 kJ/mol, ±2%

Relaxed positions (Å):
O -0.04 -1.23 0.03
O 0.09 -0.03 0.08
O -0.10 2.94 0.05
O -0.16 4.13 -0.12
O -0.54 7.14 -0.14
O 0.16 8.17 0.11
O -3.25 2.67 0.02
O -2.94 1.50 0.11
O 2.87 1.91 -0.28
O 3.20 3.06 -0.15
O -1.78 7.21 0.11
O 2.44 5.97 -0.03